Geometry, calculated (isolated molecules, Å, at the energy minimum)

34
C10H21NOSi
N -0.723 1.257 -1.931
H -2.292 3.807 -0.711
C -1.523 1.971 0.192
H 0.885 -0.642 -1.640
C -3.211 1.006 1.517
Si 2.014 -1.928 0.285
C -1.697 2.316 -2.214
H -1.294 2.580 1.074
H 1.082 -1.544 2.555
C -0.261 1.565 -0.581
H -3.387 2.434 -0.807
H -1.167 3.163 -2.649
H -3.614 0.036 1.794
H 1.729 -4.388 0.443
C 1.051 -0.585 -0.565
H 0.367 2.464 -0.648
O -2.166 0.777 0.601
H 1.112 -3.781 -1.092
H 0.163 -3.575 0.379
C 1.177 -3.571 -0.023
H 0.669 0.589 1.139
H -2.424 1.970 -2.945
H -1.214 0.370 -1.875
H -4.011 1.613 1.083
H 4.285 -1.063 -0.219
H 2.635 -2.375 2.632
C 2.082 -1.586 2.120
H -2.840 1.512 2.414
H 4.319 -2.809 0.037
C 0.530 0.473 0.067
C -2.341 2.730 -0.865
H 2.583 -0.640 2.332
C 3.749 -1.993 -0.410
H 3.732 -2.152 -1.489

Structure: CO[C@@H]1CCN[C@@H]1/C=C/[Si](C)(C)C